Conformers (computed, isolated molecules, atoms numbered as in the SMILES, hydrogens last, ±0.004 eV)

O=C(O)C=C=CCCO:

{"conformer": "1", "shape": "O1-C2-O3-H10 1°; O1-C2-C4-C5 5°; C5-C6-C7-C8 87°; C6-C7-C8-O9 -69°; C7-C8-O9-H17 69°; hydrogen bond O9-H···O1 2.05 Å", "energy_above_the_lowest_ev": 0.000}
{"conformer": "2", "shape": "O1-C2-O3-H10 -1°; O1-C2-C4-C5 -178°; C5-C6-C7-C8 94°; C6-C7-C8-O9 -67°; C7-C8-O9-H17 58°", "energy_above_the_lowest_ev": 0.031}
{"conformer": "3", "shape": "O1-C2-O3-H10 0°; O1-C2-C4-C5 -174°; C5-C6-C7-C8 21°; C6-C7-C8-O9 66°; C7-C8-O9-H17 -67°", "energy_above_the_lowest_ev": 0.053}
{"conformer": "4", "shape": "O1-C2-O3-H10 1°; O1-C2-C4-C5 -178°; C5-C6-C7-C8 110°; C6-C7-C8-O9 176°; C7-C8-O9-H17 177°", "energy_above_the_lowest_ev": 0.161}
{"conformer": "5", "shape": "O1-C2-O3-H10 0°; O1-C2-C4-C5 1°; C5-C6-C7-C8 -115°; C6-C7-C8-O9 -179°; C7-C8-O9-H17 64°", "energy_above_the_lowest_ev": 0.193}

N#CCCc1cccc(F)c1:

{"conformer": "1", "shape": "C2-C3-C4-C5 -66°; C3-C4-C5-C6 89°", "energy_above_the_lowest_ev": 0.000}
{"conformer": "2", "shape": "C2-C3-C4-C5 -180°; C3-C4-C5-C6 89°", "energy_above_the_lowest_ev": 0.003}

CC(=O)N[C@@H]1c2ocnc2[C@@H]1[C@@H]([C@H]1CS[C@H]2C[C@H]2C1)[C@@H](O)CCO:

{"conformer": "1", "shape": "C1-C2-N4-C5 178°; C2-N4-C5-C6 -173°; C10-C11-C12-C13 42°; C11-C12-C13-C14 -78°; C11-C12-C20-O21 19°; hydrogen bond O21-H···O3 1.84 Å", "energy_above_the_lowest_ev": 0.000}
{"conformer": "2", "shape": "C1-C2-N4-C5 -177°; C2-N4-C5-C6 -49°; C10-C11-C12-C13 45°; C11-C12-C13-C14 77°; C11-C12-C20-O21 61°; hydrogen bond N4-H···O21 1.97 Å; hydrogen bond O21-H···O24 1.86 Å", "energy_above_the_lowest_ev": 0.028}
{"conformer": "3", "shape": "C1-C2-N4-C5 179°; C2-N4-C5-C6 -144°; C10-C11-C12-C13 38°; C11-C12-C13-C14 157°; C11-C12-C20-O21 -63°; hydrogen bond O21-H···O24 1.94 Å", "energy_above_the_lowest_ev": 0.029}
{"conformer": "4", "shape": "C1-C2-N4-C5 -178°; C2-N4-C5-C6 -164°; C10-C11-C12-C13 61°; C11-C12-C13-C14 -90°; C11-C12-C20-O21 157°; hydrogen bond O24-H···O3 1.96 Å", "energy_above_the_lowest_ev": 0.131}
{"conformer": "5", "shape": "C1-C2-N4-C5 173°; C2-N4-C5-C6 21°; C10-C11-C12-C13 46°; C11-C12-C13-C14 -77°; C11-C12-C20-O21 53°; hydrogen bond N4-H···O21 2.28 Å", "energy_above_the_lowest_ev": 0.171}

CC(=O)N[C@@H]1c2ocnc2[C@H]1[C@@H]([C@@H]1CS[C@@H]2C[C@H]2C1)[C@@H](O)CCO:

{"conformer": "1", "shape": "C1-C2-N4-C5 -178°; C2-N4-C5-C6 -162°; C10-C11-C12-C13 28°; C11-C12-C13-C14 -173°; C11-C12-C20-O21 -77°; hydrogen bond O21-H···O3 1.84 Å", "energy_above_the_lowest_ev": 0.000}
{"conformer": "2", "shape": "C1-C2-N4-C5 178°; C2-N4-C5-C6 -158°; C10-C11-C12-C13 28°; C11-C12-C13-C14 50°; C11-C12-C20-O21 -77°; hydrogen bond O21-H···O3 1.83 Å", "energy_above_the_lowest_ev": 0.018}
{"conformer": "3", "shape": "C1-C2-N4-C5 -177°; C2-N4-C5-C6 -169°; C10-C11-C12-C13 168°; C11-C12-C13-C14 -170°; C11-C12-C20-O21 -21°", "energy_above_the_lowest_ev": 0.079}
{"conformer": "4", "shape": "C1-C2-N4-C5 -14°; C2-N4-C5-C6 47°; C10-C11-C12-C13 157°; C11-C12-C13-C14 -176°; C11-C12-C20-O21 -55°; hydrogen bond O24-H···N9 2.16 Å", "energy_above_the_lowest_ev": 0.231}

CC#CC[C@@H](CN)C1CC1:

{"conformer": "1", "shape": "C3-C4-C5-C6 55°; C4-C5-C6-N7 55°; C5-C6-N7-H19 162°; C4-C5-C8-C9 151°", "energy_above_the_lowest_ev": 0.000}
{"conformer": "2", "shape": "C3-C4-C5-C6 -65°; C4-C5-C6-N7 -63°; C5-C6-N7-H19 168°; C4-C5-C8-C9 152°", "energy_above_the_lowest_ev": 0.005}
{"conformer": "3", "shape": "C3-C4-C5-C6 65°; C4-C5-C6-N7 66°; C5-C6-N7-H19 79°; C4-C5-C8-C9 158°", "energy_above_the_lowest_ev": 0.005}
{"conformer": "4", "shape": "C3-C4-C5-C6 -63°; C4-C5-C6-N7 -174°; C5-C6-N7-H19 61°; C4-C5-C8-C9 146°", "energy_above_the_lowest_ev": 0.030}
{"conformer": "5", "shape": "C3-C4-C5-C6 171°; C4-C5-C6-N7 -63°; C5-C6-N7-H19 -70°; C4-C5-C8-C9 158°", "energy_above_the_lowest_ev": 0.033}

O=C[C@@H](O)[C@@H](O)C(=O)O:

{"conformer": "1", "shape": "O1-C2-C3-O4 -2°; C2-C3-O4-H12 3°; C2-C3-C5-O6 58°; C3-C5-O6-H14 131°; C3-C5-C7-O8 -130°; hydrogen bond O4-H···O1 1.98 Å; hydrogen bond O6-H···O8 2.00 Å; hydrogen bond O9-H···O4 1.83 Å", "energy_above_the_lowest_ev": 0.000}
{"conformer": "2", "shape": "O1-C2-C3-O4 -152°; C2-C3-O4-H12 168°; C2-C3-C5-O6 60°; C3-C5-O6-H14 -53°; C3-C5-C7-O8 46°; hydrogen bond O4-H···O8 1.94 Å; hydrogen bond O6-H···O1 1.94 Å; hydrogen bond O9-H···O6 1.89 Å", "energy_above_the_lowest_ev": 0.053}
{"conformer": "3", "shape": "O1-C2-C3-O4 5°; C2-C3-O4-H12 -11°; C2-C3-C5-O6 -65°; C3-C5-O6-H14 -46°; C3-C5-C7-O8 54°; hydrogen bond O4-H···O1 2.02 Å; hydrogen bond O6-H···O4 2.26 Å; hydrogen bond O9-H···O6 1.92 Å", "energy_above_the_lowest_ev": 0.082}
{"conformer": "4", "shape": "O1-C2-C3-O4 7°; C2-C3-O4-H12 -8°; C2-C3-C5-O6 164°; C3-C5-O6-H14 102°; C3-C5-C7-O8 -116°; hydrogen bond O4-H···O1 2.05 Å; hydrogen bond O6-H···O8 2.14 Å", "energy_above_the_lowest_ev": 0.108}
{"conformer": "5", "shape": "O1-C2-C3-O4 -160°; C2-C3-O4-H12 78°; C2-C3-C5-O6 -69°; C3-C5-O6-H14 126°; C3-C5-C7-O8 -128°; hydrogen bond O4-H···O6 2.23 Å; hydrogen bond O6-H···O8 2.06 Å", "energy_above_the_lowest_ev": 0.113}